Computed conformers of CC(=O)C[C@H]1CC[C@@H](c2ccccc2)C1 (isolated molecules, atoms numbered as in the SMILES, hydrogens last, ±0.1 kcal/mol):

conformer: shape, energy above the lowest (kcal/mol)
- 1: C1-C2-C4-C5 -172°; C2-C4-C5-C6 67°; C7-C8-C9-C10 -121°, 0.00
- 2: C1-C2-C4-C5 169°; C2-C4-C5-C6 174°; C7-C8-C9-C10 -129°, 0.03
- 3: C1-C2-C4-C5 -172°; C2-C4-C5-C6 68°; C7-C8-C9-C10 -131°, 0.09
- 4: C1-C2-C4-C5 173°; C2-C4-C5-C6 174°; C7-C8-C9-C10 138°, 0.73
- 5: C1-C2-C4-C5 -170°; C2-C4-C5-C6 66°; C7-C8-C9-C10 142°, 0.80